Enthalpies of homolysis, computed (gas phase, 298.15 K, machine-learned potential, ±2 kJ/mol)

**CCc1ccc(C(C)(C)C)cc1**

bond: radicals formed; enthalpy of homolysis (kJ/mol)
- C-C: CCc1ccc([C](C)C)cc1 + [CH3]; 318
- C-C: [CH3] + [CH2]c1ccc(C(C)(C)C)cc1; 323
- C-H: C[CH]c1ccc(C(C)(C)C)cc1 + [H]; 365
- C-C: CCc1cc[c]cc1 + C[C](C)C; 412
- C-H: [CH2]Cc1ccc(C(C)(C)C)cc1 + [H]; 426
- C-H: [CH2]C(C)(C)c1ccc(CC)cc1 + [H]; 427
- C-C: [CH2]C + CC(C)(C)c1cc[c]cc1; 428
- C-H: CCc1c[c]c(C(C)(C)C)cc1 + [H]; 465
- C-H: CCc1[c]cc(C(C)(C)C)cc1 + [H]; 469

**CCC1CC(C(N)=O)OC1=O**

- C-C: [CH2]C + NC(=O)C1C[CH]C(=O)O1; 353
- C-C: CCC1C[CH]OC1=O + N[C]=O; 363
- C-H: CCC1C[C](C(N)=O)OC1=O + [H]; 378
- C-C: [CH3] + [CH2]C1CC(C(N)=O)OC1=O; 380
- C-H: CC[C]1CC(C(N)=O)OC1=O + [H]; 381
- C-H: CCC1[CH]C(C(N)=O)OC1=O + [H]; 415
- C-H: C[CH]C1CC(C(N)=O)OC1=O + [H]; 415
- C-H: [CH2]CC1CC(C(N)=O)OC1=O + [H]; 426
- C-N: CCC1CC([C]=O)OC1=O + [NH2]; 432
- N-H: CCC1CC(C([NH])=O)OC1=O + [H]; 486

**CC(=O)CP(C)C**

- C-P: [CH2]C(C)=O + C[P]C; 287
- C-P: C[P]CC(C)=O + [CH3]; 309
- C-C: C[C]=O + [CH2]P(C)C; 333
- C-C: [CH3] + CP(C)C[C]=O; 352
- C-H: CC(=O)[CH]P(C)C + [H]; 373
- C-H: [CH2]C(=O)CP(C)C + [H]; 403
- C-H: [CH2]P(C)CC(C)=O + [H]; 406